Computed effects of one substituent (isolated molecules, 298.15 K, machine-learned potential, ±0.5 kcal/mol)

Bond dissociation enthalpy:

substituent: molecule | product | bond dissociation enthalpy (kcal/mol)
methyl: CCC(=O)N(C)COC(C)=O | CCC(=O)[N]C + [CH2]OC(C)=O | 91.5
ethyl: CCCC(=O)N(C)COC(C)=O | CCCC(=O)[N]C + [CH2]OC(C)=O | 91.5
acetoxy: CC(=O)OCC(=O)N(C)COC(C)=O | C[N]C(=O)COC(C)=O + [CH2]OC(C)=O | 91.6
tert-butyl: CC(=O)OCN(C)C(=O)CC(C)(C)C | [CH2]OC(C)=O + C[N]C(=O)CC(C)(C)C | 91.6
amino: CC(=O)OCN(C)C(=O)CN | [CH2]OC(C)=O + C[N]C(=O)CN | 91.8
formyl: CC(=O)OCN(C)C(=O)CC=O | [CH2]OC(C)=O + C[N]C(=O)CC=O | 91.9
cyanomethyl: CC(=O)OCN(C)C(=O)CCC#N | [CH2]OC(C)=O + C[N]C(=O)CCC#N | 92.2
carboxy: CC(=O)OCN(C)C(=O)CC(=O)O | [CH2]OC(C)=O + C[N]C(=O)CC(=O)O | 92.9
chloro: CC(=O)OCN(C)C(=O)CCl | [CH2]OC(C)=O + C[N]C(=O)CCl | 93.0
methylsulfonyl: CC(=O)OCN(C)C(=O)CS(C)(=O)=O | [CH2]OC(C)=O + C[N]C(=O)CS(C)(=O)=O | 93.4
methoxycarbonyl: COC(=O)CC(=O)N(C)COC(C)=O | C[N]C(=O)CC(=O)OC + [CH2]OC(C)=O | 93.9
nitro: CC(=O)OCN(C)C(=O)C[N+](=O)[O-] | [CH2]OC(C)=O + C[N]C(=O)C[N+](=O)[O-] | 94.0

Deprotonation enthalpy:

substituent: molecule | product | deprotonation enthalpy (kcal/mol)
nitro: O=CCC(=O)NC[N+](=O)[O-] | O=CCC(=O)N[CH-][N+](=O)[O-] | 340.9
formyl: O=CCNC(=O)CC=O | O=C[CH-]NC(=O)CC=O | 344.4
acetyl: CC(=O)CNC(=O)CC=O | CC(=O)[CH-]NC(=O)CC=O | 347.3
carboxy: O=CCC(=O)NCC(=O)O | O=CCC(=O)N[CH-]C(=O)O | 351.3
methylsulfonyl: CS(=O)(=O)CNC(=O)CC=O | CS(=O)(=O)[CH-]NC(=O)CC=O | 352.1
cyano: N#CCNC(=O)CC=O | N#C[CH-]NC(=O)CC=O | 353.7
methoxycarbonyl: COC(=O)CNC(=O)CC=O | COC(=O)[CH-]NC(=O)CC=O | 354.6
carbamoyl: NC(=O)CNC(=O)CC=O | NC(=O)[CH-]NC(=O)CC=O | 358.2